# Electron affinities of radicals, calculated (isolated molecules, 298.15 K, machine-learned potential, ±2 kJ/mol)

radical                    anion                       electron affinity (kJ/mol)
CC(C)CC(N)C[S]             CC(C)CC(N)C[S-]             219
CC[CH]C(=O)c1cccc(F)c1     CC[CH-]C(=O)c1cccc(F)c1     206
[CH2]S(=O)C(=CC(C)C)C1CC1  [CH2-]S(=O)C(=CC(C)C)C1CC1  173
CCOC1=NC=C[N]1             CCOc1ncc[n-]1               215